Conformers (calculated, isolated molecules, atoms numbered as in the SMILES, hydrogens last, machine-learned potential, ±0.4 kJ/mol)

**NS(=O)(=O)[C@H]1CC[C@@]23CN(C=O)CN[C@H]2NC[C@@H]13**

conformer: shape, energy above the lowest (kJ/mol)
1: H19-N1-S2-O3 -131°; N1-S2-C5-C6 71°; C9-N10-C11-O12 -6°, 0.00
2: H19-N1-S2-O3 5°; N1-S2-C5-C6 -178°; C9-N10-C11-O12 -6°, 3.77
3: H19-N1-S2-O3 -135°; N1-S2-C5-C6 -45°; C9-N10-C11-O12 -6°, 6.74

**C=C(COC)CO/C=C/CO**

1: C1-C2-C3-O4 -130°; C2-C3-O4-C5 -177°; C1-C2-C6-O7 -11°; C2-C6-O7-C8 -80°; C6-O7-C8-C9 2°, 0.00
2: C1-C2-C3-O4 -126°; C2-C3-O4-C5 68°; C1-C2-C6-O7 -1°; C2-C6-O7-C8 180°; C6-O7-C8-C9 -1°, 2.06
3: C1-C2-C3-O4 -116°; C2-C3-O4-C5 -173°; C1-C2-C6-O7 -111°; C2-C6-O7-C8 -97°; C6-O7-C8-C9 4°, 2.44
4: C1-C2-C3-O4 -125°; C2-C3-O4-C5 -172°; C1-C2-C6-O7 -124°; C2-C6-O7-C8 69°; C6-O7-C8-C9 -166°, 2.85
5: C1-C2-C3-O4 -14°; C2-C3-O4-C5 -79°; C1-C2-C6-O7 -4°; C2-C6-O7-C8 -179°; C6-O7-C8-C9 0°, 3.64

**C=C(COC)CO/C=C\CO**

1: C1-C2-C3-O4 -136°; C2-C3-O4-C5 173°; C1-C2-C6-O7 -132°; C2-C6-O7-C8 -170°; C6-O7-C8-C9 146°; hydrogen bond O11-H···O4 2.11 Å, 0.00
2: C1-C2-C3-O4 123°; C2-C3-O4-C5 177°; C1-C2-C6-O7 -107°; C2-C6-O7-C8 -169°; C6-O7-C8-C9 157°; hydrogen bond O11-H···O4 1.99 Å, 4.72
3: C1-C2-C3-O4 -128°; C2-C3-O4-C5 -169°; C1-C2-C6-O7 -127°; C2-C6-O7-C8 -99°; C6-O7-C8-C9 151°, 4.98
4: C1-C2-C3-O4 -127°; C2-C3-O4-C5 -172°; C1-C2-C6-O7 -130°; C2-C6-O7-C8 64°; C6-O7-C8-C9 -149°, 6.64
5: C1-C2-C3-O4 -129°; C2-C3-O4-C5 -179°; C1-C2-C6-O7 -3°; C2-C6-O7-C8 179°; C6-O7-C8-C9 -174°, 8.33

**OB(O)[C@H]1CCC=C[C@H]1C1CCC1**

1: H14-O1-B2-O3 -179°; O1-B2-O3-H15 1°; O1-B2-C4-C5 -81°; C8-C9-C10-C11 -67°, 0.00
2: H14-O1-B2-O3 -180°; O1-B2-O3-H15 -1°; O1-B2-C4-C5 -11°; C8-C9-C10-C11 -162°, 6.47
3: H14-O1-B2-O3 0°; O1-B2-O3-H15 -180°; O1-B2-C4-C5 -112°; C8-C9-C10-C11 -70°, 13.42

**C#CCC(=O)OC(=O)CC(=C)C**

1: C2-C3-C4-O5 -142°; C3-C4-O6-C7 43°; C4-O6-C7-O8 19°; O6-C7-C9-C10 175°; C7-C9-C10-C11 112°, 0.00
2: C2-C3-C4-O5 2°; C3-C4-O6-C7 -162°; C4-O6-C7-O8 -139°; O6-C7-C9-C10 45°; C7-C9-C10-C11 -116°, 0.90
3: C2-C3-C4-O5 0°; C3-C4-O6-C7 -162°; C4-O6-C7-O8 -140°; O6-C7-C9-C10 44°; C7-C9-C10-C11 -116°, 0.92
4: C2-C3-C4-O5 141°; C3-C4-O6-C7 -46°; C4-O6-C7-O8 -15°; O6-C7-C9-C10 89°; C7-C9-C10-C11 -111°, 3.97
5: C2-C3-C4-O5 -129°; C3-C4-O6-C7 164°; C4-O6-C7-O8 134°; O6-C7-C9-C10 -41°; C7-C9-C10-C11 117°, 4.13

**CCO[C@]12CSCC[C@H]1CCS2**

1: C1-C2-O3-C4 -168°; C2-O3-C4-C5 -53°; O3 on C4 axial; S12 on C4 equatorial; C10 on C9 axial, 0.00
2: C1-C2-O3-C4 164°; C2-O3-C4-C5 175°; O3 on C4 axial; S12 on C4 equatorial; C10 on C9 axial, 2.40
3: C1-C2-O3-C4 -66°; C2-O3-C4-C5 -41°; O3 on C4 axial; S12 on C4 equatorial; C10 on C9 axial, 7.96
4: C1-C2-O3-C4 -173°; C2-O3-C4-C5 -60°, 8.86
5: C1-C2-O3-C4 175°; C2-O3-C4-C5 175°, 11.90